**Calculated proton affinities (isolated molecules, 298.15 K, from a machine-learned potential, ±0.03 eV)**

C[Si](C)(C)c1ccc2ccccc2c1NO

ion formed,atom,proton affinity (eV)
C[Si](C)(C)c1ccc2ccccc2c1[NH2+]O,N,9.448

C[Si](C)(C)c1ccc2cnnnc2c1

ion formed,atom,proton affinity (eV)
C[Si](C)(C)c1ccc2cn[nH+]nc2c1,N,9.734
C[Si](C)(C)c1ccc2c[nH+]nnc2c1,N,9.631
C[Si](C)(C)c1ccc2cnn[nH+]c2c1,N,9.473

C[Si](C)(C)c1cccc(B(O)O)c1C(=O)O

ion formed,atom,proton affinity (eV)
C[Si](C)(C)c1cccc(B(O)O)c1C(O)=[OH+],O,8.677
C[Si](C)(C)c1cccc(B(O)[OH2+])c1C(=O)O,O,8.204

C[Si](C)(C)c1cccc(CCCC2CCC3NCSCC3C2)c1

ion formed,atom,proton affinity (eV)
C[Si](C)(C)c1cccc(CCCC2CCC3[NH2+]CSCC3C2)c1,N,10.077
C[Si](C)(C)c1cccc(CCCC2CCC3NC[SH+]CC3C2)c1,S,9.275

C[Si](C)(C)c1cccc(CCCCO)c1

ion formed,atom,proton affinity (eV)
C[Si](C)(C)c1cccc(CCCC[OH2+])c1,O,8.933

C[Si](C)(C)c1cccc(NC(=O)O)c1

ion formed,atom,proton affinity (eV)
C[Si](C)(C)c1cccc(NC(O)=[OH+])c1,O,8.963

C[Si](C)(C)c1cccc2c(C#N)cccc12

ion formed,atom,proton affinity (eV)
C[Si](C)(C)c1cccc2c(C#[NH+])cccc12,N,8.640

C[Si](C)(C)c1cccc2c(S(N)(=O)=O)cccc12

ion formed,atom,proton affinity (eV)
C[Si](C)(C)c1cccc2c(S(N)(=O)=[OH+])cccc12,O,8.680